Calculated tautomeric equilibria (gas phase, 298.15 K, ±1.6 kJ/mol)

tautomer A,tautomer B,ΔH (A to B) (kJ/mol),ΔG (A to B) (kJ/mol)
N=c1[nH]cccc1NO,Nc1ncccc1NO,-52.9,-53.0
N=c1[nH]ccnc1Cl,Nc1nccnc1Cl,-60.7,-60.6